Computed vibrations of CC(=O)OCO/C=C/[Si](C)(C)C, C8H16O3Si (isolated molecules, harmonic):

Frequencies (harmonic, cm-1): 25, 33, 47, 73, 81, 107, 122, 155, 167, 174, 182, 190, 194, 232, 243, 307, 314, 363, 396, 504, 567, 612, 636, 676, 685, 701, 701, 755, 760, 816, 826, 853, 862, 864, 901, 987, 993, 1003, 1060, 1073, 1154, 1205, 1248, 1276, 1287, 1287, 1295, 1346, 1382, 1407, 1452, 1458, 1460, 1462, 1471, 1472, 1479, 1480, 1487, 1505, 1648, 1822, 3026, 3026, 3028, 3068, 3088, 3107, 3108, 3109, 3112, 3114, 3114, 3143, 3150, 3176, 3186, 3195
Zero-point energy: 604.6 kJ/mol
Entropy at 298.15 K (vibrations below 60 cm^-1 counted as 60): 542.3 J/(mol K)
Rotational constants (GHz): 1.494, 0.333, 0.309